**Tautomeric equilibria, computed (gas phase, 298.15 K, from a machine-learned potential, ±0.02 eV)**

tautomer A	tautomer B	ΔH (A to B) (eV)	ΔG (A to B) (eV)
O=C(O)CN1CC1	OC(O)=CN1CC1	0.930	0.912
O=C(O)CC1C=CC=CC1=O	O=C(O)CC1=CC=CCC1=O	-0.097	-0.080
O=C(O)CC1C=CC=CC1=O	O=C1C=CC=CC1C=C(O)O	0.884	0.919
O=C(O)CC1C=CC=CC1=O	O=C(O)C=C1C=CCC=C1O	0.167	0.201
O=C(O)CC1C=CC=CC1=O	O=C1CC=CC=C1C=C(O)O	0.529	0.545
CS(=O)(=O)C(O)(O)CC(N)=O	CS(=O)(=O)C(O)(O)CC(=N)O	0.688	0.687
CS(=O)(=O)C(O)(O)CC(N)=O	CS(=O)(=O)C(O)(O)C=C(N)O	1.006	0.979
NC(=O)c1ccc(C(F)F)[nH]1	N=C(O)c1ccc(C(F)F)[nH]1	0.551	0.585
NC(=O)c1ccc(C(F)F)[nH]1	NC(=O)C1C=CC(C(F)F)=N1	0.761	0.783
NC(=O)c1ccc(C(F)F)[nH]1	NC(O)=C1C=CC(C(F)F)=N1	0.778	0.805
NC(=O)c1ccc(C(F)F)[nH]1	N=C(O)C1C=CC(C(F)F)=N1	1.344	1.378
CC(=O)NN1CCC(C(F)(F)F)CC1=O	CC(=O)NN1CCC(C(F)(F)F)C=C1O	0.957	0.988
CC(=O)NN1CCC(C(F)(F)F)CC1=O	C=C(O)NN1CCC(C(F)(F)F)C=C1O	1.859	1.899
CC(=O)NN1CCC(C(F)(F)F)CC1=O	CC(O)=NN1CCC(C(F)(F)F)CC1=O	0.238	0.288
CC(=O)NN1CCC(C(F)(F)F)CC1=O	CC(O)=NN1CCC(C(F)(F)F)C=C1O	1.147	1.189
CN(C[N+](=O)[O-])C(=O)CS	CN(C=[N+]([O-])O)C(=O)CS	0.587	0.560
CN(C[N+](=O)[O-])C(=O)CS	CN(C=[N+]([O-])O)C(O)=CS	1.286	1.302
CN(C[N+](=O)[O-])C(=O)CS	CN(C[N+](=O)[O-])C(O)=CS	0.735	0.748
CN(C[N+](=O)[O-])C(=O)CS	CN(C=[N+]([O-])O)C(O)C=S	1.682	1.683
CC(=NO)N(C)C	CC(N=O)N(C)C	0.938	0.928
C#CCOC(=O)CC#N	C#CCOC(O)=CC#N	0.704	0.728